## Conformers (calculated, gas phase, atoms numbered as in the SMILES, hydrogens last, from a machine-learned potential, ±0.4 kJ/mol)

### CSc1cc2cncc(C)c2c(/N=C\c2ccnnc2)c1SC

conformer: shape | relative energy (kJ/mol)
- 1: C1-S2-C3-C4 -107°; C11-C12-N13-C14 -112°; N13-C14-C15-C16 37°; C12-C21-S22-C23 -117° | 0.00
- 2: C1-S2-C3-C4 -107°; C11-C12-N13-C14 118°; N13-C14-C15-C16 -34°; C12-C21-S22-C23 -104° | 0.21
- 3: C1-S2-C3-C4 -113°; C11-C12-N13-C14 113°; N13-C14-C15-C16 144°; C12-C21-S22-C23 -68° | 2.49

### CC(=O)NC(=O)NCC#N

- 1: C1-C2-N4-C5 179°; C2-N4-C5-O6 178°; N4-C5-N7-C8 175°; C5-N7-C8-C9 -92°; hydrogen bond N7-H···O3 1.88 Å | 0.00
- 2: C1-C2-N4-C5 -180°; C2-N4-C5-O6 178°; N4-C5-N7-C8 175°; C5-N7-C8-C9 -90°; hydrogen bond N7-H···O3 1.87 Å | 0.27
- 3: C1-C2-N4-C5 4°; C2-N4-C5-O6 5°; N4-C5-N7-C8 172°; C5-N7-C8-C9 -82° | 24.78
- 4: C1-C2-N4-C5 4°; C2-N4-C5-O6 4°; N4-C5-N7-C8 174°; C5-N7-C8-C9 169° | 27.08

### CO/C(CC(C)C)=N\CCc1ccccc1

- 1: C1-O2-C3-C4 -27°; O2-C3-C4-C5 -178°; C3-C4-C5-C6 -72°; C3-N8-C9-C10 -97°; N8-C9-C10-C11 66° | 0.00
- 2: C1-O2-C3-C4 7°; O2-C3-C4-C5 -168°; C3-C4-C5-C6 -167°; C3-N8-C9-C10 140°; N8-C9-C10-C11 -57° | 6.72
- 3: C1-O2-C3-C4 4°; O2-C3-C4-C5 170°; C3-C4-C5-C6 -71°; C3-N8-C9-C10 -87°; N8-C9-C10-C11 -177° | 8.05
- 4: C1-O2-C3-C4 -22°; O2-C3-C4-C5 -75°; C3-C4-C5-C6 -63°; C3-N8-C9-C10 -167°; N8-C9-C10-C11 65° | 8.53
- 5: C1-O2-C3-C4 -24°; O2-C3-C4-C5 -73°; C3-C4-C5-C6 -65°; C3-N8-C9-C10 -175°; N8-C9-C10-C11 -180° | 8.95